**Heats of reaction, calculated (isolated molecules, 298.15 K, machine-learned potential, ±0.03 eV)**

| reaction | type | reaction enthalpy (eV) | Gibbs energy of reaction (eV) | log10 K |
| --- | --- | --- | --- | --- |
| C=CC(CC(=O)O)CC(C=C)C(F)(F)F + CN -> C=CC(CC(=O)NC)CC(C=C)C(F)(F)F + O | condensation of the acid with methylamine | -0.282 | -0.242 | 4.1 |
| CC(=O)OCC(=O)N(C)CCl + C -> CC + CN(CCl)C(=O)COC=O | exchange of groups with methane | 0.439 | 0.418 | -7.1 |
| C#CCC=NCc1ccc(C)cc1 + ClCl -> C#CCC=NCc1ccc(CCl)cc1 + Cl | chlorination of a saturated carbon | -1.187 | -1.140 | 19.3 |